**Computed geometry (isolated molecules, Å, at the energy minimum)**

30
C15H12N2O
C -0.499 -0.339 -2.351
H -1.303 -2.564 -4.781
C 0.014 -1.225 -1.369
C -0.552 2.518 3.339
H 0.338 5.383 2.295
C -0.022 2.245 2.048
C -0.964 -0.820 -3.549
N 0.136 4.411 2.424
C 0.484 -0.784 -0.095
C -0.445 -3.080 -2.902
C 0.956 -1.696 0.820
C 0.037 -2.617 -1.653
H -1.352 -0.132 -4.286
O 0.923 1.532 -0.520
C 0.399 3.434 1.497
H 0.848 3.640 0.546
H 1.339 -1.349 1.771
H -0.421 -4.143 -3.106
H 0.561 -4.578 -0.927
H -0.966 1.805 4.032
N 0.036 0.964 1.487
C 0.992 -3.075 0.524
H 1.384 -3.768 1.254
H -0.719 4.481 4.376
H -0.502 0.721 -2.150
C 0.539 -3.523 -0.687
C -0.438 3.871 3.537
C -0.937 -2.202 -3.831
C 0.506 0.675 0.243
H -0.370 0.213 2.016

Structure: O=C(Nc1cc[nH]c1)c1cccc2ccccc12

14
C5H5NO3
C -0.459 -0.557 -0.809
H -0.341 -2.561 0.255
O -1.445 -1.936 -2.456
H -0.821 1.080 -2.286
C -0.940 -1.834 -1.372
H 1.241 0.687 2.539
O -0.762 -2.883 -0.556
C 1.042 1.427 1.772
C -0.477 0.677 -1.353
H 0.384 2.196 2.172
O 0.077 1.533 -0.452
C 0.409 0.760 0.614
N 0.115 -0.488 0.457
H 1.976 1.900 1.475

Structure: Cc1nc(C(=O)O)co1

36
C12H17ClFN3SSi
C -1.780 0.182 -3.982
H 3.843 1.883 0.405
H -1.981 0.245 -5.045
H 2.363 0.885 3.170
C 0.706 -2.069 2.253
H -0.025 -2.145 3.059
C 2.011 1.215 -0.403
H -3.393 -1.270 -3.593
N -1.320 -0.774 -0.093
H 1.159 1.484 -1.017
C 1.993 -0.161 0.186
N -2.620 -0.087 2.964
Si 0.800 -0.328 1.617
N -1.301 -0.237 -1.209
F -1.824 -2.422 -1.901
C -1.905 0.034 2.062
C 2.974 2.114 -0.198
H -3.508 0.146 -2.507
H -0.930 1.198 0.616
H 1.673 -2.393 2.639
H 2.917 3.103 -0.628
H 0.938 1.471 5.042
C -0.947 0.166 0.973
C -2.838 -0.492 -3.075
C -0.800 -0.909 -3.529
C 0.438 1.264 4.106
H 2.985 -0.428 0.562
C -1.677 -1.132 -2.290
Cl 0.911 -0.522 -3.332
S 0.612 2.562 2.860
H -0.552 0.840 4.192
H -0.871 -1.795 -4.154
H -1.483 1.151 -3.590
H 0.406 -2.753 1.459
H 1.725 -0.901 -0.573
C 1.298 0.872 2.954

Structure: C=CC[Si@](C)([C@H](C#N)/N=N/[C@@]1(F)CC[C@H]1Cl)[C@@H]1CS1